**Bond dissociation enthalpies (computed, gas phase, 298.15 K, some bonds left out, from a machine-learned potential, ±0.02 eV)**

CSSCc1ccco1

bond: radicals formed | bond dissociation enthalpy (eV)
- C-S: CS[S] + [CH2]c1ccco1 | 1.940
- C-S: methyl radical, [CH3] + [S]SCc1ccco1 | 2.613
- S-S: C[S] + [S]Cc1ccco1 | 2.911
- C-H: CSS[CH]c1ccco1 + hydrogen atom, [H] | 3.654
- C-H: [CH2]SSCc1ccco1 + hydrogen atom, [H] | 4.172
- C-C: [CH2]SSC + [c]1ccco1 | 4.661
- C-H: CSSCc1cc[c]o1 + hydrogen atom, [H] | 5.199
- C-H: CSSCc1c[c]co1 + hydrogen atom, [H] | 5.201
- C-H: CSSCc1[c]cco1 + hydrogen atom, [H] | 5.220

N#CCC(=O)COC(F)(F)F

- C-C: [CH2]C#N + O=[C]COC(F)(F)F | 3.249
- C-C: N#CC[C]=O + [CH2]OC(F)(F)F | 3.574
- C-O: [CH2]C(=O)CC#N + [O]C(F)(F)F | 3.794
- C-H: N#CCC(=O)[CH]OC(F)(F)F + hydrogen atom, [H] | 3.884
- C-H: N#C[CH]C(=O)COC(F)(F)F + hydrogen atom, [H] | 3.889
- C-O: N#CCC(=O)C[O] + F[C](F)F | 4.446
- C-C: [C]#N + [CH2]C(=O)COC(F)(F)F | 4.766
- C-F: N#CCC(=O)CO[C](F)F + fluorine atom, [F] | 5.546

O=C(Cc1ccco1)SCc1ccccc1

- C-S: O=C([S])Cc1ccco1 + benzyl radical, [CH2]c1ccccc1 | 2.767
- C-C: O=[C]SCc1ccccc1 + [CH2]c1ccco1 | 2.892
- C-S: O=[C]Cc1ccco1 + [S]Cc1ccccc1 | 3.356
- C-H: O=C([CH]c1ccco1)SCc1ccccc1 + hydrogen atom, [H] | 3.395
- C-H: O=C(Cc1ccco1)S[CH]c1ccccc1 + hydrogen atom, [H] | 3.718
- C-C: [CH2]SC(=O)Cc1ccco1 + phenyl radical, [c]1ccccc1 | 4.200
- C-C: [CH2]C(=O)SCc1ccccc1 + [c]1ccco1 | 4.590
- C-H: O=C(Cc1ccco1)SCc1c[c]ccc1 + hydrogen atom, [H] | 4.888
- C-H: O=C(Cc1ccco1)SCc1[c]cccc1 + hydrogen atom, [H] | 4.891
- C-H: O=C(Cc1ccco1)SCc1cc[c]cc1 + hydrogen atom, [H] | 4.896
- C-H: O=C(Cc1cc[c]o1)SCc1ccccc1 + hydrogen atom, [H] | 5.199
- C-H: O=C(Cc1c[c]co1)SCc1ccccc1 + hydrogen atom, [H] | 5.201
- C-H: O=C(Cc1[c]cco1)SCc1ccccc1 + hydrogen atom, [H] | 5.253

CP(C)C1CCC1S

- C-P: C[P]C + SC1[CH]CC1 | 3.199
- C-P: methyl radical, [CH3] + C[P]C1CCC1S | 3.218
- C-S: CP(C)C1[CH]CC1 + sulfanyl radical, [SH] | 3.290
- S-H: CP(C)C1CCC1[S] + hydrogen atom, [H] | 3.768
- C-H: CP(C)C1CC[C]1S + hydrogen atom, [H] | 4.074
- C-H: CP(C)[C]1CCC1S + hydrogen atom, [H] | 4.104
- C-H: [CH2]P(C)C1CCC1S + hydrogen atom, [H] | 4.228
- C-H: CP(C)C1[CH]CC1S + hydrogen atom, [H] | 4.318
- C-H: CP(C)C1C[CH]C1S + hydrogen atom, [H] | 4.333

C[Si](C)(C)CC(=O)Br

- C-Br: C[Si](C)(C)C[C]=O + bromine atom, [Br] | 3.033
- C-Si: C[Si](C)C + [CH2]C(=O)Br | 3.933
- C-Si: methyl radical, [CH3] + C[Si](C)CC(=O)Br | 4.081
- C-H: C[Si](C)(C)[CH]C(=O)Br + hydrogen atom, [H] | 4.178
- C-H: [CH2][Si](C)(C)CC(=O)Br + hydrogen atom, [H] | 4.398

O=C(O)N(CO)c1ccccc1

- C-N: O=C(O)[N]c1ccccc1 + [CH2]O | 3.612
- C-N: O=[C]O + OC[N]c1ccccc1 | 3.796
- C-O: [CH2]N(C(=O)O)c1ccccc1 + hydroxyl radical, [OH] | 4.090
- C-H: O=C(O)N([CH]O)c1ccccc1 + hydrogen atom, [H] | 4.105
- C-N: O=C(O)[N]CO + phenyl radical, [c]1ccccc1 | 4.600
- O-H: [O]CN(C(=O)O)c1ccccc1 + hydrogen atom, [H] | 4.678
- C-O: O=[C]N(CO)c1ccccc1 + hydroxyl radical, [OH] | 4.696
- O-H: [O]C(=O)N(CO)c1ccccc1 + hydrogen atom, [H] | 4.713
- C-H: O=C(O)N(CO)c1c[c]ccc1 + hydrogen atom, [H] | 4.890
- C-H: O=C(O)N(CO)c1cc[c]cc1 + hydrogen atom, [H] | 4.910
- C-H: O=C(O)N(CO)c1[c]cccc1 + hydrogen atom, [H] | 4.945

NC(=O)c1cccc(C(=O)NCCl)c1

- C-Cl: [CH2]NC(=O)c1cccc(C(N)=O)c1 + chlorine atom, [Cl] | 3.362
- C-N: [NH]C(=O)c1cccc(C(N)=O)c1 + [CH2]Cl | 4.060
- C-H: NC(=O)c1cccc(C(=O)N[CH]Cl)c1 + hydrogen atom, [H] | 4.104
- C-N: NC(=O)c1cccc([C]=O)c1 + [NH]CCl | 4.173
- C-N: amino radical, [NH2] + O=[C]c1cccc(C(=O)NCCl)c1 | 4.304
- C-C: N[C]=O + O=C(NCCl)c1c[c]ccc1 | 4.394
- C-C: NC(=O)c1c[c]ccc1 + O=[C]NCCl | 4.464
- N-H: NC(=O)c1cccc(C(=O)[N]CCl)c1 + hydrogen atom, [H] | 4.738
- C-H: NC(=O)c1[c]ccc(C(=O)NCCl)c1 + hydrogen atom, [H] | 4.819
- N-H: [NH]C(=O)c1cccc(C(=O)NCCl)c1 + hydrogen atom, [H] | 4.826
- C-H: NC(=O)c1cc[c]c(C(=O)NCCl)c1 + hydrogen atom, [H] | 4.826
- C-H: NC(=O)c1[c]c(C(=O)NCCl)ccc1 + hydrogen atom, [H] | 4.906
- C-H: NC(=O)c1c[c]cc(C(=O)NCCl)c1 + hydrogen atom, [H] | 4.909

O=C(O)CC#CCS

- C-S: [CH2]C#CCC(=O)O + sulfanyl radical, [SH] | 2.689
- C-C: O=[C]O + [CH2]C#CCS | 3.419
- C-H: O=C(O)CC#C[CH]S + hydrogen atom, [H] | 3.641
- C-H: O=C(O)[CH]C#CCS + hydrogen atom, [H] | 3.672
- S-H: O=C(O)CC#CC[S] + hydrogen atom, [H] | 3.803
- C-O: O=[C]CC#CCS + hydroxyl radical, [OH] | 4.728
- O-H: [O]C(=O)CC#CCS + hydrogen atom, [H] | 4.753
- C-C: [C]#CCC(=O)O + [CH2]S | 5.093
- C-C: [CH2]C(=O)O + [C]#CCS | 5.152